## Conformers (calculated, isolated molecules, atoms numbered as in the SMILES, hydrogens last, from a machine-learned potential, ±0.1 kcal/mol)

### CO[C@H](O)c1scnc1S

| conformer | shape | relative energy (kcal/mol) |
| --- | --- | --- |
| 1 | C1-O2-C3-O4 67°; O2-C3-O4-H15 62°; O2-C3-C5-S6 127°; N8-C9-S10-H17 -168° | 0.00 |
| 2 | C1-O2-C3-O4 67°; O2-C3-O4-H15 61°; O2-C3-C5-S6 126°; N8-C9-S10-H17 15° | 0.41 |
| 3 | C1-O2-C3-O4 -64°; O2-C3-O4-H15 -73°; O2-C3-C5-S6 -122°; N8-C9-S10-H17 148° | 1.00 |
| 4 | C1-O2-C3-O4 -64°; O2-C3-O4-H15 -67°; O2-C3-C5-S6 -120°; N8-C9-S10-H17 -33° | 1.03 |
| 5 | C1-O2-C3-O4 -171°; O2-C3-O4-H15 45°; O2-C3-C5-S6 74°; N8-C9-S10-H17 5° | 1.81 |

### C=Cc1ccc(NC(C)=O)o1

| conformer | shape | relative energy (kcal/mol) |
| --- | --- | --- |
| 1 | C1-C2-C3-C4 -179°; C5-C6-N7-C8 1°; C6-N7-C8-C9 179° | 0.00 |
| 2 | C1-C2-C3-C4 -1°; C5-C6-N7-C8 -1°; C6-N7-C8-C9 -179° | 1.56 |
| 3 | C1-C2-C3-C4 180°; C5-C6-N7-C8 1°; C6-N7-C8-C9 0° | 2.30 |
| 4 | C1-C2-C3-C4 -179°; C5-C6-N7-C8 179°; C6-N7-C8-C9 0° | 3.19 |
| 5 | C1-C2-C3-C4 -1°; C5-C6-N7-C8 0°; C6-N7-C8-C9 0° | 3.89 |

### N#C[C@H]1CC[C@H](S(N)(=O)=O)[C@H]2C[C@@H](CCCC3CCCC3)C[C@H]21

| conformer | shape | relative energy (kcal/mol) |
| --- | --- | --- |
| 1 | C5-C6-S7-N8 58°; C6-S7-N8-H30 118°; C12-C13-C14-C15 -69°; C13-C14-C15-C16 -178°; C14-C15-C16-C17 -61°; C2 on C3 equatorial; S7 on C6 equatorial; C12 on C11 equatorial; C22 on C23 axial | 0.00 |
| 2 | C5-C6-S7-N8 167°; C6-S7-N8-H30 -112°; C12-C13-C14-C15 -58°; C13-C14-C15-C16 -56°; C14-C15-C16-C17 -57°; C2 on C3 axial; S7 on C6 axial; C12 on C11 axial; C22 on C23 equatorial | 0.38 |
| 3 | C5-C6-S7-N8 167°; C6-S7-N8-H30 -112°; C12-C13-C14-C15 -176°; C13-C14-C15-C16 -176°; C14-C15-C16-C17 -62°; C2 on C3 axial; S7 on C6 axial; C12 on C11 axial; C22 on C23 equatorial | 0.39 |
| 4 | C5-C6-S7-N8 57°; C6-S7-N8-H30 -113°; C12-C13-C14-C15 178°; C13-C14-C15-C16 57°; C14-C15-C16-C17 57°; C2 on C3 equatorial; S7 on C6 equatorial; C12 on C11 equatorial; C22 on C23 axial | 1.08 |
| 5 | C5-C6-S7-N8 -64°; C6-S7-N8-H30 -120°; C12-C13-C14-C15 176°; C13-C14-C15-C16 61°; C14-C15-C16-C17 178°; C2 on C3 equatorial; S7 on C6 equatorial; C12 on C11 equatorial; C22 on C23 axial | 1.27 |

### N#C[C@H]1CC[C@H](S(N)(=O)=O)[C@@H]2C[C@@H](CCCC3CCCC3)C[C@H]21

| conformer | shape | relative energy (kcal/mol) |
| --- | --- | --- |
| 1 | C5-C6-S7-N8 51°; C6-S7-N8-H30 118°; C12-C13-C14-C15 180°; C13-C14-C15-C16 179°; C14-C15-C16-C17 179°; C2 on C3 axial; S7 on C6 axial; C12 on C11 equatorial; C22 on C23 equatorial | 0.00 |
| 2 | C5-C6-S7-N8 160°; C6-S7-N8-H30 117°; C12-C13-C14-C15 -72°; C13-C14-C15-C16 -179°; C14-C15-C16-C17 -61°; C2 on C3 axial; S7 on C6 axial; C12 on C11 equatorial; C22 on C23 equatorial | 0.20 |
| 3 | C5-C6-S7-N8 56°; C6-S7-N8-H30 116°; C12-C13-C14-C15 -175°; C13-C14-C15-C16 -175°; C14-C15-C16-C17 72°; C2 on C3 axial; S7 on C6 axial; C12 on C11 equatorial; C22 on C23 equatorial | 1.03 |
| 4 | C5-C6-S7-N8 52°; C6-S7-N8-H30 118°; C12-C13-C14-C15 -178°; C13-C14-C15-C16 -175°; C14-C15-C16-C17 -56°; C2 on C3 axial; S7 on C6 axial; C12 on C11 equatorial; C22 on C23 equatorial | 1.21 |
| 5 | C5-C6-S7-N8 159°; C6-S7-N8-H30 -116°; C12-C13-C14-C15 -178°; C13-C14-C15-C16 179°; C14-C15-C16-C17 178°; C2 on C3 axial; S7 on C6 axial; C12 on C11 equatorial; C22 on C23 equatorial | 1.33 |

### N[C@H](c1ccc(C#Cc2nn[nH]n2)c2c1C[C@H](NO)NC2)[N+](=O)[O-]

| conformer | shape | relative energy (kcal/mol) |
| --- | --- | --- |
| 1 | H25-N1-C2-C3 56°; N1-C2-C3-C4 -97°; C16-C17-N18-O19 70°; C17-N18-O19-H35 -126°; N1-C2-N22-O23 -160° | 0.00 |
| 2 | H25-N1-C2-C3 177°; N1-C2-C3-C4 -91°; C16-C17-N18-O19 70°; C17-N18-O19-H35 -122°; N1-C2-N22-O23 20° | 0.62 |
| 3 | H25-N1-C2-C3 57°; N1-C2-C3-C4 -99°; C16-C17-N18-O19 -179°; C17-N18-O19-H35 40°; N1-C2-N22-O23 -159°; hydrogen bond O19-H···N20 2.16 Å | 0.68 |
| 4 | H25-N1-C2-C3 176°; N1-C2-C3-C4 -93°; C16-C17-N18-O19 161°; C17-N18-O19-H35 99°; N1-C2-N22-O23 -159° | 1.53 |
| 5 | H25-N1-C2-C3 53°; N1-C2-C3-C4 -57°; C16-C17-N18-O19 -58°; C17-N18-O19-H35 -121°; N1-C2-N22-O23 23° | 2.18 |

### N[C@H](c1ccc(C#Cc2nn[nH]n2)c2c1C[C@@H](NO)NC2)[N+](=O)[O-]

| conformer | shape | relative energy (kcal/mol) |
| --- | --- | --- |
| 1 | H25-N1-C2-C3 177°; N1-C2-C3-C4 -91°; C16-C17-N18-O19 70°; C17-N18-O19-H35 -128°; N1-C2-N22-O23 22° | 0.00 |
| 2 | H25-N1-C2-C3 55°; N1-C2-C3-C4 -92°; C16-C17-N18-O19 -161°; C17-N18-O19-H35 -93°; N1-C2-N22-O23 -160° | 0.95 |
| 3 | H25-N1-C2-C3 55°; N1-C2-C3-C4 -90°; C16-C17-N18-O19 179°; C17-N18-O19-H35 -40°; N1-C2-N22-O23 -161°; hydrogen bond O19-H···N20 2.15 Å | 1.32 |
| 4 | H25-N1-C2-C3 58°; N1-C2-C3-C4 119°; C16-C17-N18-O19 -55°; C17-N18-O19-H35 -123°; N1-C2-N22-O23 -9° | 3.06 |
| 5 | H25-N1-C2-C3 177°; N1-C2-C3-C4 -91°; C16-C17-N18-O19 68°; C17-N18-O19-H35 -128°; N1-C2-N22-O23 22° | 3.37 |